Computed bond strengths (isolated molecules, 298.15 K, machine-learned potential, ±1.9 kJ/mol):

CCOc1ncc[nH]1

bond  radicals formed           bond dissociation enthalpy (kJ/mol)
C-H   CCOc1nc[c][nH]1 + [H]     504
C-H   CCOc1n[c]c[nH]1 + [H]     493
C-O   CC[O] + [c]1ncc[nH]1      460
C-H   [CH2]COc1ncc[nH]1 + [H]   431
C-H   C[CH]Oc1ncc[nH]1 + [H]    409
C-C   [CH3] + [CH2]Oc1ncc[nH]1  378
N-H   CCOC1=NC=C[N]1 + [H]      365
C-O   [CH2]C + [O]c1ncc[nH]1    243

CCCN=CCC1CC1

bond  radicals formed          bond dissociation enthalpy (kJ/mol)
C-H   CCCN=CCC1[CH]C1 + [H]    455
C-H   CCCN=CC[C]1CC1 + [H]     445
C-H   [CH2]CCN=CCC1CC1 + [H]   424
C-H   C[CH]CN=CCC1CC1 + [H]    416
C-H   CCCN=[C]CC1CC1 + [H]     405
C-C   [CH3] + [CH2]CN=CCC1CC1  377
C-C   [CH2]C=NCCC + [CH]1CC1   364
C-C   [CH]=NCCC + [CH2]C1CC1   363
C-H   CC[CH]N=CCC1CC1 + [H]    361
C-H   CCCN=C[CH]C1CC1 + [H]    356
C-C   [CH2]C + [CH2]N=CCC1CC1  325
C-N   [CH2]CC + [N]=CCC1CC1    314

C=CC(=C)C1CCC1

bond  radicals formed          bond dissociation enthalpy (kJ/mol)
C-H   [CH]=C(C=C)C1CCC1 + [H]  470
C-C   [CH]=C + C=[C]C1CCC1     469
C-H   [CH]=CC(=C)C1CCC1 + [H]  464
C-H   C=[C]C(=C)C1CCC1 + [H]   426
C-H   C=CC(=C)C1C[CH]C1 + [H]  420
C-H   C=CC(=C)C1[CH]CC1 + [H]  419
C-C   C=[C]C=C + [CH]1CCC1     387
C-H   C=CC(=C)[C]1CCC1 + [H]   364